Computed tautomers (isolated molecules, 298.15 K, machine-learned potential, ±2 kJ/mol):

tautomer A                   tautomer B                   ΔH (A to B) (kJ/mol)  ΔG (A to B) (kJ/mol)
C=CC(OC(=O)COc1ccccc1)P(C)C  C=CC(OC(O)=COc1ccccc1)P(C)C  100                   100
C=CC(OC(=O)CP(C)C)C(=O)O     C=CC(OC(O)=CP(C)C)C(=O)O     99                    98
C=CC(OC(=O)CP(C)C)C(=O)O     C=CC(OC(O)=CP(C)C)=C(O)O     175                   175
C=CC(OC(=O)CP(C)C)C(=O)O     C=CC(OC(=O)CP(C)C)=C(O)O     80                    83
C=CC(OC(=O)CP(C)C)C1CO1      C=CC(OC(O)=CP(C)C)C1CO1      94                    97
C=CC(OC(=O)CP(C)C)SC         C=CC(OC(O)=CP(C)C)SC         84                    85